A distorted molecule: computed positions (nm) and forces (kJ/mol/nm, ±9); atoms in the order of the SMILES, hydrogens last

CC1=NOCC1:

Energy above the relaxed shape: 201.4 kJ/mol

atom x y z Fx Fy Fz
C1 -0.1684 0.0690 -0.0724 4 -284 76
C2 -0.0321 0.0464 -0.0176 -173 2502 450
N3 0.0526 0.1417 -0.0090 469 1264 -1088
O4 0.1707 0.0942 0.0504 1054 1275 53
C5 0.1657 -0.0497 0.0507 1891 1461 1249
C6 0.0241 -0.0578 0.0589 -2853 -8371 -4607
H7 -0.1793 0.1722 -0.1044 83 -21 21
H8 -0.2436 0.0470 0.0034 -5 2 -6
H9 -0.1873 0.0030 -0.1571 7 -2 4
H10 0.2135 -0.0839 0.1421 252 -3 -26
H11 0.2212 -0.0863 -0.0359 -510 -133 -97
H12 -0.0017 -0.1683 -0.0256 400 2319 2004
H13 -0.0296 -0.1022 0.1358 -622 -7 1967

Bond to hydrogen, length, relaxed length, force on H away from its neighbour:
C1–H7 0.1086 0.1086 -34
C1–H8 0.1090 0.1090 -1
C1–H9 0.1090 0.1090 -3
C5–H10 0.1087 0.1087 90
C5–H11 0.1092 0.1092 -138
C6–H12 0.1415 0.1088 -3081
C6–H13 0.1038 0.1092 1783